Heats of reaction, calculated (isolated molecules, 298.15 K, ±3 kJ/mol):

| reaction | type | ΔH (kJ/mol) | Gibbs energy of reaction (kJ/mol) |
| --- | --- | --- | --- |
| CP(C)C1NC1c1ccccc1 + chlorine, ClCl ⇌ CP(C)C1NC1c1cccc(Cl)c1 + hydrogen chloride, Cl | chlorination of the aromatic ring | -124.4 | -121.5 |
| NCCCOC(F)(F)F + chlorine, ClCl ⇌ NC(Cl)CCOC(F)(F)F + hydrogen chloride, Cl | chlorination of a saturated carbon | -148.1 | -144.8 |
| C=C(C=O)COC=Cc1cccs1 + hydrogen chloride, Cl ⇌ CC(Cl)(C=O)COC=Cc1cccs1 | addition of hydrogen chloride to the C=C bond | -46.7 | -1.9 |
| CCc1c(B(O)O)c(F)c2cnccc2c1CN + chlorine, ClCl ⇌ CCc1c(B(O)O)c(F)c2cnccc2c1C(N)Cl + hydrogen chloride, Cl | chlorination of a saturated carbon | -134.3 | -131.5 |
| CN(C)CC(C)(C)c1ccccc1 + chlorine, ClCl ⇌ CN(C)CC(C)(CCl)c1ccccc1 + hydrogen chloride, Cl | chlorination of a saturated carbon | -120.1 | -117.5 |
| CC1CCN(S)C1 + chlorine, ClCl ⇌ SN1CCC(CCl)C1 + hydrogen chloride, Cl | chlorination of a saturated carbon | -121.2 | -118.2 |
| C1CSC2NCCC2C1 + chlorine, ClCl ⇌ ClC1CCC2CCNC2S1 + hydrogen chloride, Cl | chlorination of a saturated carbon | -118.9 | -117.2 |
| C[Si](C)(C)c1ccc(O)s1 + nitric acid, O[N+](=O)[O-] ⇌ C[Si](C)(C)c1sc(O)cc1[N+](=O)[O-] + water, O | nitration of the aromatic ring with nitric acid | -132.9 | -124.1 |